# Isomers, calculated (isolated molecules, 298.15 K)

## C8H12FN (±1.9 kJ/mol)

isomer	enthalpy above the lowest of these (kJ/mol)
N#CC[C@H]1CC[C@@H](CF)C1	21
N#C[C@@H]1CC[C@H](CF)CC1	0
CN(C)[C@@H]1C=C[C@H](F)C=C1	152

## C4H8O3Si (±0.8 kJ/mol)

isomer	enthalpy above the lowest of these (kJ/mol)
O=C(O)C/C(O)=C\[SiH3]	5
O=C(O)C/C(O)=C/[SiH3]	0

## C6H11NO (±0.8 kJ/mol)

isomer	enthalpy above the lowest of these (kJ/mol)
C1CO[C@H]2CN[C@@H]2C1	39
C1CO[C@H]2CN[C@H]2C1	0